# Bond dissociation enthalpy by substituent, computed (gas phase, 298.15 K, machine-learned potential, ±0.02 eV)

substituent: molecule | product | bond dissociation enthalpy (eV)
methoxy: COC1CCC=C1N(C)C | COC1CC[C]=C1N(C)C + [H] | 4.935
phenyl: CN(C)C1=CCCC1c1ccccc1 | CN(C)C1=[C]CCC1c1ccccc1 + [H] | 4.954
ethyl: CCC1CCC=C1N(C)C | CCC1CC[C]=C1N(C)C + [H] | 4.940
4-methoxyphenyl: COc1ccc(C2CCC=C2N(C)C)cc1 | COc1ccc(C2CC[C]=C2N(C)C)cc1 + [H] | 4.957
chloromethyl: CN(C)C1=CCCC1CCl | CN(C)C1=[C]CCC1CCl + [H] | 4.951
fluoro: CN(C)C1=CCCC1F | CN(C)C1=[C]CCC1F + [H] | 4.966
H: CN(C)C1=CCCC1 | CN(C)C1=[C]CCC1 + [H] | 4.956